Reaction enthalpies from bond strengths (calculated, gas phase, 298.15 K, bond dissociation enthalpies in kJ/mol, ±2 kJ/mol):

CN(C)CC(=O)CBr + hydrogen bromide (Br) → O=C(CBr)CBr + dimethylamine (CNC): ΔH 18.9 kJ/mol
  broken: C-N in CN(C)CC(=O)CBr 306.5, Br-H in hydrogen bromide (Br) 364.7
  formed: C-Br in O=C(CBr)CBr 259.7, N-H in dimethylamine (CNC) 392.6